Calculated positions (Å), a relaxed molecule. Atoms in the order of the SMILES, hydrogens last

**N/C=C/[C@@H](O)c1ccco1**

Double bond: C2=C3
Aromatic bonds: C6:C7, C6:O10, C7:C8, C8:C9, C9:O10

Angles: N1–C2–C3 126°, C2–C3–C4 122°, C3–C4–O5 112°, C3–C4–C6 112°, O5–C4–C6 106°, C4–C6–C7 133°, C4–C6–O10 116°, C7–C6–O10 111°, C6–C7–C8 106°, C7–C8–C9 106°, C8–C9–O10 111°, C6–O10–C9 107°

C4 [C@@H]: H15, O5, C6 clockwise seen from C3
C2=C3 E: N1 and C4 on opposite sides

atom x y z
N1 -3.437 -0.890 -0.672
C2 -2.426 -0.123 -0.110
C3 -1.206 -0.555 0.226
C4 -0.222 0.329 0.923
O5 0.063 -0.129 2.242
C6 1.093 0.377 0.222
C7 2.321 -0.114 0.520
C8 3.169 0.252 -0.578
C9 2.387 0.933 -1.447
O10 1.111 1.021 -0.976
H11 -3.130 -1.746 -1.102
H12 -4.080 -0.385 -1.257
H13 -2.711 0.900 0.104
H14 -0.893 -1.571 0.015
H15 -0.633 1.345 0.957
H16 -0.769 -0.431 2.613
H17 2.579 -0.652 1.413
H18 4.216 0.040 -0.697
H19 2.568 1.400 -2.397